Heats of reaction (computed, gas phase, 298.15 K, ±0.03 eV)

reaction,type,ΔH (eV),ΔG (eV)
CC(CS(C)(=O)=O)OO + ClCl → CC(Cl)(CS(C)(=O)=O)OO + Cl,chlorination of a saturated carbon,-1.343,-1.312
CC(CS(C)(=O)=O)OO → CC(=O)CS(C)(=O)=O + O,loss of water from the hydroperoxide,-2.567,-3.109
CC(CS(C)(=O)=O)OO + CSC → CC(O)CS(C)(=O)=O + CS(C)=O,oxidation of dimethyl sulfide by the hydroperoxide,-1.960,-1.983
CC(CS(C)(=O)=O)OO + ClCl → CC(OO)C(Cl)S(C)(=O)=O + Cl,chlorination of a saturated carbon,-1.054,-1.028
CC(CS(C)(=O)=O)OO + C → CC(C)OO + CS(C)(=O)=O,exchange of groups with methane,0.193,0.048
CC(CS(C)(=O)=O)OO + [H][H] → CC(O)CS(C)(=O)=O + O,reduction of the hydroperoxide with hydrogen,-3.283,-3.418
CC(CS)C(C)(C)C + ClCl → CC(C)(C)C(CS)CCl + Cl,chlorination of a saturated carbon,-1.183,-1.142
CC(CS)C(C)(C)C + ClCl → CC(C(S)Cl)C(C)(C)C + Cl,chlorination of a saturated carbon,-1.157,-1.119
CC(CS)C(C)(C)C + C → CC(C)(C)C + CCCS,exchange of groups with methane,0.030,-0.024
CC(CS)C(C)(C)C + C → CC + CC(C)C(C)CS,exchange of groups with methane,0.156,0.101
CC(CS)C(F)(F)F + C → CC(F)(F)F + CCCS,exchange of groups with methane,0.095,0.015
CC(CS)C(F)(F)F + C → CC(C)CS + FC(F)F,exchange of groups with methane,0.378,0.305
CC(CS)C(F)(F)F + ClCl → FC(F)(F)C(CS)CCl + Cl,chlorination of a saturated carbon,-1.127,-1.088
CC(CS)C(F)(F)F + ClCl → CC(Cl)(CS)C(F)(F)F + Cl,chlorination of a saturated carbon,-1.192,-1.139
CC(CS)N(C)C + ClCl → CN(C)C(CS)CCl + Cl,chlorination of a saturated carbon,-1.197,-1.182
CC(CS)N(C)C + C → CCN(C)C + CCS,exchange of groups with methane,0.206,0.098
CC(CS)N(C)C + ClCl → CC(CS)N(C)CCl + Cl,chlorination of a saturated carbon,-1.442,-1.411
CC(CS)OS(C)(=O)=O + ClCl → CC(CS)OS(=O)(=O)CCl + Cl,chlorination of a saturated carbon,-0.920,-0.902
CC(CS)OS(C)(=O)=O + O → CC(O)CS + CS(=O)(=O)O,hydrolysis of the sulfonate or sulfate,0.143,0.057
CC(CS)OS(C)(=O)=O + C → CC + CS(=O)(=O)OCCS,exchange of groups with methane,0.309,0.258
CC(CS)OS(C)(=O)=O + ClCl → CC(OS(C)(=O)=O)C(S)Cl + Cl,chlorination of a saturated carbon,-1.126,-1.107
CC(CS)OS(C)(=O)=O + N → CC(N)CS + CS(=O)(=O)O,exchange of methylsulfonyloxy for amino,0.089,0.003
CC(C[N+](=O)[O-])C(N)=O + ClCl → CC(C(N)=O)C(Cl)[N+](=O)[O-] + Cl,chlorination of a saturated carbon,-1.052,-1.035
CC(C[N+](=O)[O-])C(N)=O + ClCl → NC(=O)C(CCl)C[N+](=O)[O-] + Cl,chlorination of a saturated carbon,-1.179,-1.147
CC(C[N+](=O)[O-])C(N)=O + 3 [H][H] → CC(CN)C(N)=O + 2 O,reduction of the nitro group with hydrogen,-4.526,-4.363
CC(C[N+](=O)[O-])C(N)=O + C → CC(C)C(N)=O + C[N+](=O)[O-],exchange of groups with methane,0.225,0.078
CC(C[N+](=O)[O-])C(N)=O + O → CC(C[N+](=O)[O-])C(=O)O + N,hydrolysis of the C(=O)-N bond,0.097,0.088
CC(C[N+](=O)[O-])C1CC1 + 3 [H][H] → CC(CN)C1CC1 + 2 O,reduction of the nitro group with hydrogen,-4.407,-4.254
CC(C[N+](=O)[O-])C1CC1 + [H][H] → CCCC(C)C[N+](=O)[O-],opening of the three-membered ring with hydrogen,-1.516,-1.196
CC(C[N+](=O)[O-])C1CC1 + [H][H] → CC(C)C(C)C[N+](=O)[O-],opening of the three-membered ring with hydrogen,-1.545,-1.198
CC(C[N+](=O)[O-])C1CC1 + C → CCC1CC1 + CC[N+](=O)[O-],exchange of groups with methane,0.240,0.126
CC(C[N+](=O)[O-])C1CC1 + ClCl → CC(C1CC1)C(Cl)[N+](=O)[O-] + Cl,chlorination of a saturated carbon,-1.101,-1.062
CC(C[N+](=O)[O-])C1CC1 + ClCl → CC(C[N+](=O)[O-])C1(Cl)CC1 + Cl,chlorination of a saturated carbon,-1.297,-1.253
CC(Cl)CC(C)(C)C + ClCl → CC(C)(C)CC(C)(Cl)Cl + Cl,chlorination of a saturated carbon,-1.113,-1.062
CC(Cl)CC(C)(C)C → C=CCC(C)(C)C + Cl,loss of hydrogen chloride,0.673,0.187
CC(Cl)CC(C)(C)C + C → CC(C)(C)C + CC(C)Cl,exchange of groups with methane,-0.016,-0.057
CC(Cl)CC(C)(C)C → CC=CC(C)(C)C + Cl,loss of hydrogen chloride,0.591,0.105
CC(Cl)CC(C)(C)C + ClCl → CC(Cl)C(Cl)C(C)(C)C + Cl,chlorination of a saturated carbon,-1.232,-1.192
CC(Cl)CC(C)(C)C + O → CC(O)CC(C)(C)C + Cl,exchange of chlorine for hydroxyl,0.227,0.245